Proton affinities (computed, gas phase, 298.15 K, machine-learned potential, ±0.02 eV)

O=C(O)C(NF)C(F)F

ion formed	atom	proton affinity (eV)
O=C(O)C([NH2+]F)C(F)F	N	8.329
OC(=[OH+])C(NF)C(F)F	O	8.015
O=C([OH2+])C(NF)C(F)F	O	7.150

O=C(O)C(NF)C1CCC1

ion formed	atom	proton affinity (eV)
O=C(O)C([NH2+]F)C1CCC1	N	8.770
OC(=[OH+])C(NF)C1CCC1	O	8.538
O=C([OH2+])C(NF)C1CCC1	O	7.729

O=C(O)C(NF)c1ccccc1

ion formed	atom	proton affinity (eV)
O=C(O)C([NH2+]F)c1ccccc1	N	8.821
OC(=[OH+])C(NF)c1ccccc1	O	8.550
O=C([OH2+])C(NF)c1ccccc1	O	7.706

O=C(O)C(NS)B(O)O

ion formed	atom	proton affinity (eV)
O=C(O)C([NH2+]S)B(O)O	N	9.161
OB(O)C(NS)C(O)=[OH+]	O	8.703
O=C(O)C(N[SH2+])B(O)O	S	8.335

O=C(O)C(NS)c1ccc([N+](=O)[O-])cc1

ion formed	atom	proton affinity (eV)
O=C(O)C([NH2+]S)c1ccc([N+](=O)[O-])cc1	N	8.899
O=[N+]([O-])c1ccc(C(NS)C(O)=[OH+])cc1	O	8.388
O=C(O)C(N[SH2+])c1ccc([N+](=O)[O-])cc1	S	8.147

O=C(O)C(N[SiH3])Oc1ccccc1

ion formed	atom	proton affinity (eV)
O=C(O)C([NH2+][SiH3])Oc1ccccc1	N	9.256

O=C(O)C(Nc1ccncc1)C1CO1

ion formed	atom	proton affinity (eV)
O=C(O)C(Nc1cc[nH+]cc1)C1CO1	N	10.354
O=C(O)C([NH2+]c1ccncc1)C1CO1	N	9.167

O=C(O)CNC(OC(F)(F)F)C(=O)O

ion formed	atom	proton affinity (eV)
O=C(O)C[NH2+]C(OC(F)(F)F)C(=O)O	N	9.039
O=C(O)CNC(OC(F)(F)F)C(O)=[OH+]	O	8.768
O=C(O)C(NCC(O)=[OH+])OC(F)(F)F	O	8.681

O=CC(Nc1ccc(F)cc1)C(=O)O

ion formed	atom	proton affinity (eV)
O=CC([NH2+]c1ccc(F)cc1)C(=O)O	N	9.270
O=CC(Nc1ccc(F)cc1)C(O)=[OH+]	O	8.479
O=C(O)C(C=[OH+])Nc1ccc(F)cc1	O	8.325

BrC1C=COC1

ion formed	atom	proton affinity (eV)
BrC1C=C[OH+]C1	O	7.766

C#CC1C=COC1

ion formed	atom	proton affinity (eV)
C#CC1C=C[OH+]C1	O	7.996

C#CCC1C=COC1

ion formed	atom	proton affinity (eV)
C#CCC1C=C[OH+]C1	O	8.388